**Geometry of O=[N+]([O-])/C=C/C=C\C=C\c1ccncc1, C11H10N2O2, calculated (isolated molecules, Å, at the energy minimum)**

25
O=[N+]([O-])/C=C/C=C\C=C\c1ccncc1 C11H10N2O2
O 2.57 -3.77 1.39
N 2.85 -3.41 2.52
O 3.53 -4.04 3.32
C 2.35 -2.13 3.00
C 1.59 -1.36 2.21
C 1.07 -0.09 2.64
C 0.32 0.74 1.88
C -0.09 0.51 0.52
C -0.84 1.40 -0.16
C -1.30 1.27 -1.54
C -2.04 2.31 -2.11
C -2.48 2.19 -3.42
N -2.23 1.14 -4.20
C -1.52 0.15 -3.64
C -1.04 0.16 -2.34
H 2.66 -1.92 4.01
H 1.38 -1.74 1.22
H 1.31 0.22 3.65
H -0.01 1.67 2.33
H 0.21 -0.41 0.03
H -1.13 2.32 0.35
H -2.28 3.20 -1.54
H -3.06 2.99 -3.87
H -1.33 -0.71 -4.28
H -0.48 -0.68 -1.98

Rotational constants (GHz): 1.484, 0.184, 0.164